Enthalpies of homolysis (calculated, isolated molecules, 298.15 K, some bonds left out, from a machine-learned potential, ±2 kJ/mol)

CC(C)C1CSCO1

{"bond": "C-C", "radicals_formed": "[CH3] + C[CH]C1CSCO1", "enthalpy_of_homolysis_kj_per_mol": 375}
{"bond": "C-C", "radicals_formed": "C[CH]C + [CH]1CSCO1", "enthalpy_of_homolysis_kj_per_mol": 359}
{"bond": "C-H", "radicals_formed": "[CH2]C(C)C1CSCO1 + [H]", "enthalpy_of_homolysis_kj_per_mol": 427}
{"bond": "C-H", "radicals_formed": "C[C](C)C1CSCO1 + [H]", "enthalpy_of_homolysis_kj_per_mol": 409}
{"bond": "C-H", "radicals_formed": "CC(C)[C]1CSCO1 + [H]", "enthalpy_of_homolysis_kj_per_mol": 397}
{"bond": "C-H", "radicals_formed": "CC(C)C1[CH]SCO1 + [H]", "enthalpy_of_homolysis_kj_per_mol": 387}
{"bond": "C-H", "radicals_formed": "CC(C)C1CS[CH]O1 + [H]", "enthalpy_of_homolysis_kj_per_mol": 381}

CC(C)C1NCC1Br

{"bond": "C-C", "radicals_formed": "[CH3] + C[CH]C1NCC1Br", "enthalpy_of_homolysis_kj_per_mol": 371}
{"bond": "C-C", "radicals_formed": "C[CH]C + BrC1[CH]NC1", "enthalpy_of_homolysis_kj_per_mol": 349}
{"bond": "C-Br", "radicals_formed": "CC(C)C1[CH]CN1 + [Br]", "enthalpy_of_homolysis_kj_per_mol": 307}
{"bond": "C-H", "radicals_formed": "[CH2]C(C)C1NCC1Br + [H]", "enthalpy_of_homolysis_kj_per_mol": 428}
{"bond": "C-H", "radicals_formed": "C[C](C)C1NCC1Br + [H]", "enthalpy_of_homolysis_kj_per_mol": 405}
{"bond": "C-H", "radicals_formed": "CC(C)[C]1NCC1Br + [H]", "enthalpy_of_homolysis_kj_per_mol": 378}
{"bond": "N-H", "radicals_formed": "CC(C)C1[N]CC1Br + [H]", "enthalpy_of_homolysis_kj_per_mol": 393}
{"bond": "C-H", "radicals_formed": "CC(C)C1N[CH]C1Br + [H]", "enthalpy_of_homolysis_kj_per_mol": 384}
{"bond": "C-H", "radicals_formed": "CC(C)C1NC[C]1Br + [H]", "enthalpy_of_homolysis_kj_per_mol": 418}

CC(C)C1NCCCS1

{"bond": "C-C", "radicals_formed": "[CH3] + C[CH]C1NCCCS1", "enthalpy_of_homolysis_kj_per_mol": 367}
{"bond": "C-C", "radicals_formed": "C[CH]C + [CH]1NCCCS1", "enthalpy_of_homolysis_kj_per_mol": 333}
{"bond": "C-H", "radicals_formed": "[CH2]C(C)C1NCCCS1 + [H]", "enthalpy_of_homolysis_kj_per_mol": 426}
{"bond": "C-H", "radicals_formed": "C[C](C)C1NCCCS1 + [H]", "enthalpy_of_homolysis_kj_per_mol": 403}
{"bond": "C-H", "radicals_formed": "CC(C)[C]1NCCCS1 + [H]", "enthalpy_of_homolysis_kj_per_mol": 378}
{"bond": "N-H", "radicals_formed": "CC(C)C1[N]CCCS1 + [H]", "enthalpy_of_homolysis_kj_per_mol": 395}
{"bond": "C-H", "radicals_formed": "CC(C)C1NC[CH]CS1 + [H]", "enthalpy_of_homolysis_kj_per_mol": 414}
{"bond": "C-H", "radicals_formed": "CC(C)C1NCC[CH]S1 + [H]", "enthalpy_of_homolysis_kj_per_mol": 389}

CC(C)C1OSCC1C

{"bond": "C-C", "radicals_formed": "[CH3] + C[CH]C1OSCC1C", "enthalpy_of_homolysis_kj_per_mol": 369}
{"bond": "C-C", "radicals_formed": "C[CH]C + CC1[CH]OSC1", "enthalpy_of_homolysis_kj_per_mol": 357}
{"bond": "C-C", "radicals_formed": "CC(C)C1[CH]CSO1 + [CH3]", "enthalpy_of_homolysis_kj_per_mol": 368}
{"bond": "C-H", "radicals_formed": "[CH2]C(C)C1OSCC1C + [H]", "enthalpy_of_homolysis_kj_per_mol": 425}
{"bond": "C-H", "radicals_formed": "C[C](C)C1OSCC1C + [H]", "enthalpy_of_homolysis_kj_per_mol": 405}
{"bond": "C-H", "radicals_formed": "CC(C)[C]1OSCC1C + [H]", "enthalpy_of_homolysis_kj_per_mol": 394}
{"bond": "C-H", "radicals_formed": "CC(C)C1OS[CH]C1C + [H]", "enthalpy_of_homolysis_kj_per_mol": 379}
{"bond": "C-H", "radicals_formed": "C[C]1CSOC1C(C)C + [H]", "enthalpy_of_homolysis_kj_per_mol": 402}
{"bond": "C-H", "radicals_formed": "[CH2]C1CSOC1C(C)C + [H]", "enthalpy_of_homolysis_kj_per_mol": 425}